Conformers, computed (isolated molecules, atoms numbered as in the SMILES, hydrogens last, ±0.004 eV)

COC(=O)/C=C/N(C)CO:

conformer  shape                                                                                     relative energy (eV)
1          C1-O2-C3-O4 0°; O2-C3-C5-C6 -179°; C5-C6-N7-C8 6°; C6-N7-C9-O10 -90°; N7-C9-O10-H21 66°   0.000
2          C1-O2-C3-O4 0°; O2-C3-C5-C6 179°; C5-C6-N7-C8 8°; C6-N7-C9-O10 -87°; N7-C9-O10-H21 -170°  0.083
3          C1-O2-C3-O4 1°; O2-C3-C5-C6 0°; C5-C6-N7-C8 -8°; C6-N7-C9-O10 85°; N7-C9-O10-H21 170°     0.122

COC(=O)/C=C\N(C)C[S@@](C)=O:

conformer  shape                                                                                        relative energy (eV)
1          C1-O2-C3-O4 0°; O2-C3-C5-C6 178°; C5-C6-N7-C8 -167°; C6-N7-C9-S10 -86°; N7-C9-S10-C11 172°   0.000
2          C1-O2-C3-O4 -1°; O2-C3-C5-C6 174°; C5-C6-N7-C8 176°; C6-N7-C9-S10 -98°; N7-C9-S10-C11 82°    0.114
3          C1-O2-C3-O4 -1°; O2-C3-C5-C6 -168°; C5-C6-N7-C8 169°; C6-N7-C9-S10 90°; N7-C9-S10-C11 -155°  0.124
4          C1-O2-C3-O4 -1°; O2-C3-C5-C6 169°; C5-C6-N7-C8 -25°; C6-N7-C9-S10 84°; N7-C9-S10-C11 -178°   0.151